Calculated bonds broken and formed (isolated molecules, 298.15 K, bond dissociation enthalpies in kJ/mol, from a machine-learned potential, ±2 kJ/mol)

NC1=CC2CCC1C2 + OO → OC1=CC2CCC1C2 + NO: ΔH -87 kJ/mol
  broken: C-N in NC1=CC2CCC1C2 443, O-O in OO 210
  formed: C-O in OC1=CC2CCC1C2 474, N-O in NO 266